Heats of reaction, calculated (isolated molecules, 298.15 K, ±2 kJ/mol):

reaction: type, reaction enthalpy (kJ/mol), Gibbs energy of reaction (kJ/mol)
- COC(=O)CN=CN + [H][H] → COC(=O)CNCN: hydrogenation of the C=N bond, -56, -22
- COC(=O)CN=CN + C → CN=CN + COC(C)=O: exchange of groups with methane, 9, -5
- COC(=O)CN=CN + O → CO + NC=NCC(=O)O: hydrolysis of the C(=O)-O bond, 15, 6
- COC(=O)CN=CN + ClCl → COC(=O)C(Cl)N=CN + Cl: chlorination of a saturated carbon, -125, -126
- COC=NCCN + C → CCN=COC + CN: exchange of groups with methane, 23, 15
- COC=NCCN + ClCl → COC=NCC(N)Cl + Cl: chlorination of a saturated carbon, -152, -149
- COC=NCCN + ClCl → NCCN=COCCl + Cl: chlorination of a saturated carbon, -119, -116
- COC=NCCN + C → CCN + CN=COC: exchange of groups with methane, 23, 15
- COCC=NCBr + C → CC=NCBr + COC: exchange of groups with methane, 11, 5
- COCC=NCBr + Cl → COCC=NCCl + Br: exchange of bromine for chlorine, 9, 9
- COCC=NCBr + C → C=NCBr + CCOC: exchange of groups with methane, 26, 18
- COCC=NCBr + ClCl → COC(Cl)C=NCBr + Cl: chlorination of a saturated carbon, -138, -135
- COCC=NCC#N + ClCl → COCC=NC(Cl)C#N + Cl: chlorination of a saturated carbon, -108, -104
- COCC=NCC#N + C → CC#N + CN=CCOC: exchange of groups with methane, -4, -9
- COCC=NCC#N + ClCl → N#CCN=CCOCCl + Cl: chlorination of a saturated carbon, -132, -129
- COCC=NCC#N + C → C#N + CCN=CCOC: exchange of groups with methane, 22, 21
- COCC=NCC(C)=O + [H][H] → COCC=NCC(C)O: hydrogenation of the C=O bond, -71, -32
- COCC=NCC(C)=O + CN → CN=C(C)CN=CCOC + O: imine formation with methylamine, -4, 0
- COCC=NCC(C)=O + NO → COCC=NCC(C)=NO + O: oxime formation, -47, -41
- COCC=NCC(C)=O + CO → COCC=NCC(C)(O)OC: addition of methanol to the carbonyl group, -52, 6
- COCC=NCC(F)F + [H][H] → COCCNCC(F)F: hydrogenation of the C=N bond, -95, -58
- COCC=NCC(F)F + C → C=NCC(F)F + CCOC: exchange of groups with methane, 25, 17
- COCC=NCC(F)F + ClCl → FC(F)CN=CCOCCl + Cl: chlorination of a saturated carbon, -132, -129
- COCC=NCC(F)F + ClCl → COCC=NC(Cl)C(F)F + Cl: chlorination of a saturated carbon, -113, -110